Enthalpies of isomers (computed, gas phase, 298.15 K, ±1.9 kJ/mol)

**C6H9FO3S**

isomer: enthalpy above the lowest of these (kJ/mol)
C[S@@](=O)[C@H](O)/C=C\C(=O)CF: 49.6
CS(=O)(=O)CC(=O)/C=C/CF: 0.0
CS(=O)(=O)C/C=C\C(=O)CF: 5.0

**C7H8N2**

C/N=C/c1ccncc1: 51.5
C=NCc1ccncc1: 78.5
CC#CC/N=C/CC#N: 235.4
N=Cc1ccc(N)cc1: 0.0

**C8H14S2**

C1CS[C@@H]2CCCS[C@H]2C1: 0.0
C1CSC[C@@H]2CCS[C@H]2C1: 31.6